Conformers (calculated, isolated molecules, atoms numbered as in the SMILES, hydrogens last, from a machine-learned potential, ±0.1 kcal/mol)

C[C@@H](c1nnno1)[C@@]1(N(C)C)CO1:

| conformer | shape | energy above the lowest (kcal/mol) |
| --- | --- | --- |
| 1 | C1-C2-C3-N4 -115°; C1-C2-C8-N9 178°; C2-C8-N9-C10 82° | 0.00 |
| 2 | C1-C2-C3-N4 -134°; C1-C2-C8-N9 73°; C2-C8-N9-C10 -149° | 0.43 |
| 3 | C1-C2-C3-N4 -143°; C1-C2-C8-N9 -69°; C2-C8-N9-C10 -94° | 0.95 |
| 4 | C1-C2-C3-N4 -144°; C1-C2-C8-N9 109°; C2-C8-N9-C10 68° | 1.28 |
| 5 | C1-C2-C3-N4 20°; C1-C2-C8-N9 -79°; C2-C8-N9-C10 59° | 2.17 |

CC(=O)/C=C/OCBr:

| conformer | shape | energy above the lowest (kcal/mol) |
| --- | --- | --- |
| 1 | C1-C2-C4-C5 179°; C4-C5-O6-C7 -4°; C5-O6-C7-Br8 77° | 0.00 |
| 2 | C1-C2-C4-C5 2°; C4-C5-O6-C7 -2°; C5-O6-C7-Br8 77° | 0.28 |
| 3 | C1-C2-C4-C5 -180°; C4-C5-O6-C7 177°; C5-O6-C7-Br8 -75° | 0.82 |
| 4 | C1-C2-C4-C5 -1°; C4-C5-O6-C7 180°; C5-O6-C7-Br8 72° | 1.10 |
| 5 | C1-C2-C4-C5 0°; C4-C5-O6-C7 0°; C5-O6-C7-Br8 -179° | 2.78 |

15
CC(=O)/C=C/OCBr conformer 1, 0.00 kcal/mol
C 1.171 -0.392 2.314
C -0.045 -0.732 1.493
O -0.914 -1.471 1.911
C -0.108 -0.110 0.150
C -1.153 -0.398 -0.635
O -1.410 0.065 -1.879
C -0.554 1.018 -2.406
Br 1.132 0.258 -3.043
H 1.219 0.686 2.473
H 2.075 -0.680 1.775
H 1.128 -0.905 3.269
H 0.705 0.528 -0.164
H -1.924 -1.076 -0.301
H -1.034 1.434 -3.280
H -0.287 1.778 -1.677

15
CC(=O)/C=C/OCBr conformer 2, 0.28 kcal/mol
C 2.398 -0.669 -0.351
C 1.174 -1.212 0.346
O 1.220 -2.258 0.966
C -0.093 -0.462 0.279
C -0.207 0.678 -0.413
O -1.314 1.444 -0.568
C -2.496 1.005 0.011
Br -2.544 1.305 1.940
H 2.668 0.307 0.053
H 2.216 -0.550 -1.419
H 3.218 -1.362 -0.199
H -0.909 -0.892 0.841
H 0.620 1.120 -0.947
H -3.295 1.604 -0.401
H -2.657 -0.058 -0.138

15
CC(=O)/C=C/OCBr conformer 3, 0.82 kcal/mol
C -1.130 -0.871 2.622
C -0.844 0.051 1.467
O -1.320 1.169 1.406
C 0.054 -0.483 0.421
C 0.354 0.279 -0.632
O 1.197 -0.151 -1.601
C 1.360 0.714 -2.672
Br -0.183 0.705 -3.872
H -0.200 -1.105 3.142
H -1.541 -1.812 2.255
H -1.827 -0.400 3.307
H 0.462 -1.479 0.515
H -0.063 1.274 -0.746
H 1.479 1.746 -2.356
H 2.200 0.363 -3.255

15
CC(=O)/C=C/OCBr conformer 4, 1.10 kcal/mol
C -0.673 -1.748 -1.402
C -1.686 -1.037 -0.537
O -2.863 -1.347 -0.569
C -1.240 0.045 0.356
C 0.037 0.420 0.450
O 0.413 1.420 1.290
C 1.768 1.706 1.299
Br 2.351 2.603 -0.342
H 0.064 -2.262 -0.784
H -1.194 -2.473 -2.017
H -0.142 -1.042 -2.040
H -2.004 0.534 0.944
H 0.835 -0.033 -0.126
H 1.954 2.400 2.107
H 2.381 0.812 1.373

COC(CB(O)O)(OC)OC:

| conformer | shape | energy above the lowest (kcal/mol) |
| --- | --- | --- |
| 1 | C1-O2-C3-C4 -177°; O2-C3-C4-B5 63°; C3-C4-B5-O6 -41°; C4-B5-O6-H17 6°; C4-B5-O7-H18 178°; hydrogen bond O6-H···O2 1.99 Å | 0.00 |
| 2 | C1-O2-C3-C4 -59°; O2-C3-C4-B5 -58°; C3-C4-B5-O6 161°; C4-B5-O6-H17 178°; C4-B5-O7-H18 4°; hydrogen bond O7-H···O10 2.01 Å | 0.40 |
| 3 | C1-O2-C3-C4 -178°; O2-C3-C4-B5 66°; C3-C4-B5-O6 -161°; C4-B5-O6-H17 3°; C4-B5-O7-H18 -3°; hydrogen bond O7-H···O10 1.95 Å | 2.98 |